# Calculated bond strengths of COC(=O)C(CO)NC(=O)c1ccccc1 (gas phase, 298.15 K, ±3 kJ/mol)

| bond | radicals formed | bond dissociation enthalpy (kJ/mol) |
| --- | --- | --- |
| C-O | methyl radical, [CH3] + [O]C(=O)C(CO)NC(=O)c1ccccc1 | 378.2 |
| C-O | methoxy radical, C[O] + O=[C]C(CO)NC(=O)c1ccccc1 | 428.0 |
| C-C | CO[C]=O + O=C(N[CH]CO)c1ccccc1 | 365.1 |
| C-C | COC(=O)[CH]NC(=O)c1ccccc1 + [CH2]O | 304.3 |
| C-O | [CH2]C(NC(=O)c1ccccc1)C(=O)OC + hydroxyl radical, [OH] | 407.3 |
| C-N | COC(=O)[CH]CO + [NH]C(=O)c1ccccc1 | 380.3 |
| C-N | COC(=O)C([NH])CO + O=[C]c1ccccc1 | 409.0 |
| C-C | COC(=O)C(CO)N[C]=O + phenyl radical, [c]1ccccc1 | 428.5 |
| C-H | [CH2]OC(=O)C(CO)NC(=O)c1ccccc1 + hydrogen atom, [H] | 419.0 |
| C-H | COC(=O)[C](CO)NC(=O)c1ccccc1 + hydrogen atom, [H] | 350.2 |
| C-H | COC(=O)C([CH]O)NC(=O)c1ccccc1 + hydrogen atom, [H] | 390.3 |
| O-H | COC(=O)C(C[O])NC(=O)c1ccccc1 + hydrogen atom, [H] | 451.2 |
| N-H | COC(=O)C(CO)[N]C(=O)c1ccccc1 + hydrogen atom, [H] | 459.2 |
| C-H | COC(=O)C(CO)NC(=O)c1[c]cccc1 + hydrogen atom, [H] | 464.8 |
| C-H | COC(=O)C(CO)NC(=O)c1c[c]ccc1 + hydrogen atom, [H] | 472.9 |
| C-H | COC(=O)C(CO)NC(=O)c1cc[c]cc1 + hydrogen atom, [H] | 472.6 |